## Calculated electron affinities of radicals (isolated molecules, 298.15 K, ±0.5 kcal/mol)

radical: anion, electron affinity (kcal/mol)
[NH]CN1CCOC(C(N)=O)C1: [NH-]CN1CCOC(C(N)=O)C1, 30.3
[NH]C(=O)C1CN(CN)CCO1: [NH-]C(=O)C1CN(CN)CCO1, 69.3